# Acidities of O=CC(C=CCF)CC(=O)O (computed, isolated molecules, 298.15 K, ±2 kJ/mol)

ion formed	atom	deprotonation enthalpy (kJ/mol)
O=C[C-](C=CCF)CC(=O)O	C	1370.8
O=CC(C=CCF)CC(=O)[O-]	O	1396.8
O=CC(C=CCF)[CH-]C(=O)O	C	1491.7